## Reaction enthalpies from bond strengths (calculated, isolated molecules, 298.15 K, bond dissociation enthalpies in kcal/mol, ±0.5 kcal/mol)

CC(C)C1CCCS1 + ammonia, N → CC(C)N + C1CCSC1: ΔH 10.0 kcal/mol
  broken: C-C in CC(C)C1CCCS1 79.9, N-H in ammonia, N 107.2
  formed: C-N in CC(C)N 85.9, C-H in C1CCSC1 91.2